Relaxed molecules: calculated positions (Å); atoms in the order of the SMILES, hydrogens last

COC(=O)CC(=N)OCF:

Angles: C1–O2–C3 115°, O2–C3–O4 123°, O2–C3–C5 110°, O4–C3–C5 127°, C3–C5–C6 117°, C5–C6–N7 131°, C5–C6–O8 108°, N7–C6–O8 121°, C6–O8–C9 114°, O8–C9–F10 105°

atom  x (Å)   y (Å)   z (Å)
C1    -0.467  2.077   2.965
O2    -0.314  0.810   2.311
C3    -0.209  0.879   0.980
O4    -0.229  1.916   0.367
C5    -0.077  -0.508  0.409
C6    0.156   -0.608  -1.074
N7    0.213   0.287   -1.963
O8    0.313   -1.915  -1.390
C9    0.528   -2.161  -2.760
F10   0.658   -3.508  -2.862
H11   -1.357  2.582   2.600
H12   -0.558  1.848   4.020
H13   0.401   2.703   2.780
H14   0.731   -1.022  0.931
H15   -0.982  -1.064  0.660
H16   0.072   1.198   -1.536
H17   -0.328  -1.833  -3.344
H18   1.445   -1.682  -3.093

C=CCOC/C=C\NC(C)=O:

Angles: C1–C2–C3 123°, C2–C3–O4 108°, C3–O4–C5 112°, O4–C5–C6 114°, C5–C6–C7 126°, C6–C7–N8 125°, C7–N8–C9 122°, N8–C9–C10 114°, N8–C9–O11 123°, C10–C9–O11 123°

atom  x (Å)   y (Å)   z (Å)
C1    1.035   2.483   0.653
C2    -0.038  2.434   -0.133
C3    -0.182  1.461   -1.254
O4    -1.335  0.666   -0.997
C5    -1.511  -0.355  -1.971
C6    -0.499  -1.463  -1.886
C7    0.154   -1.847  -0.782
N8    0.017   -1.253  0.466
C9    0.759   -1.649  1.551
C10   0.450   -0.896  2.819
O11   1.575   -2.548  1.494
H12   1.118   3.207   1.451
H13   1.865   1.802   0.509
H14   -0.866  3.115   0.025
H15   -0.317  1.980   -2.210
H16   0.709   0.831   -1.327
H17   -1.489  0.088   -2.972
H18   -2.519  -0.738  -1.804
H19   -0.300  -2.013  -2.795
H20   0.865   -2.660  -0.794
H21   -0.604  -0.464  0.540
H22   1.311   -0.952  3.478
H23   0.197   0.144   2.622
H24   -0.396  -1.370  3.314

N[C@@H](Cc1ccc(F)cc1)c1cccs1:

Angles: N1–C2–C3 108°, N1–C2–C11 109°, C3–C2–C11 112°, C2–C3–C4 113°, C3–C4–C5 121°, C3–C4–C10 121°, C5–C4–C10 118°, C4–C5–C6 121°, C5–C6–C7 118°, C6–C7–F8 119°, C6–C7–C9 122°, F8–C7–C9 119°, C7–C9–C10 118°, C4–C10–C9 121°, C2–C11–C12 128°, C2–C11–S15 121°, C12–C11–S15 111°, C11–C12–C13 113°, C12–C13–C14 112°, C13–C14–S15 112°, C11–S15–C14 92°

atom  x (Å)   y (Å)   z (Å)
N1    -1.495  -2.452  1.533
C2    -1.136  -1.276  0.744
C3    -0.436  -0.276  1.681
C4    -0.031  0.991   0.986
C5    -0.915  2.065   0.887
C6    -0.570  3.226   0.203
C7    0.680   3.293   -0.383
F8    1.028   4.412   -1.045
C9    1.587   2.252   -0.309
C10   1.220   1.101   0.377
C11   -0.248  -1.686  -0.387
C12   -0.231  -1.195  -1.663
C13   0.834   -1.722  -2.446
C14   1.603   -2.603  -1.744
S15   1.039   -2.804  -0.138
H16   -2.118  -2.195  2.288
H17   -1.976  -3.131  0.957
H18   -2.000  -0.766  0.299
H19   0.433   -0.776  2.110
H20   -1.120  -0.046  2.502
H21   -1.888  1.999   1.357
H22   -1.245  4.065   0.126
H23   2.553   2.347   -0.782
H24   1.914   0.273   0.436
H25   -0.945  -0.467  -2.018
H26   1.012   -1.464  -3.478
H27   2.455   -3.164  -2.090

CC(=O)c1cccc(C=O)c1:

Angles: C1–C2–O3 121°, C1–C2–C4 118°, O3–C2–C4 120°, C2–C4–C5 118°, C2–C4–C11 122°, C5–C4–C11 120°, C4–C5–C6 121°, C5–C6–C7 120°, C6–C7–C8 120°, C7–C8–C9 120°, C7–C8–C11 120°, C9–C8–C11 120°, C8–C9–O10 124°, C4–C11–C8 120°

atom  x (Å)   y (Å)   z (Å)
C1    -2.363  1.718   -0.091
C2    -2.058  0.407   0.584
O3    -2.887  -0.160  1.266
C4    -0.698  -0.191  0.399
C5    -0.415  -1.410  1.029
C6    0.829   -2.003  0.889
C7    1.807   -1.382  0.116
C8    1.534   -0.173  -0.515
C9    2.578   0.476   -1.335
O10   2.425   1.519   -1.927
C11   0.280   0.424   -0.373
H12   -3.378  2.011   0.155
H13   -2.259  1.622   -1.172
H14   -1.667  2.490   0.237
H15   -1.192  -1.869  1.622
H16   1.040   -2.943  1.378
H17   2.783   -1.836  -0.002
H18   3.540   -0.064  -1.381
H19   0.102   1.363   -0.877

O=C(Cl)CC(=O)c1ccc(C(F)(F)F)cc1:

Angles: O1–C2–Cl3 121°, O1–C2–C4 127°, Cl3–C2–C4 112°, C2–C4–C5 114°, C4–C5–O6 120°, C4–C5–C7 119°, O6–C5–C7 121°, C5–C7–C8 122°, C5–C7–C16 118°, C8–C7–C16 120°, C7–C8–C9 120°, C8–C9–C10 120°, C9–C10–C11 120°, C9–C10–C15 121°, C11–C10–C15 119°, C10–C11–F12 111°, C10–C11–F13 112°, C10–C11–F14 112°, F12–C11–F13 107°, F12–C11–F14 107°, F13–C11–F14 108°, C10–C15–C16 120°, C7–C16–C15 120°

atom  x (Å)   y (Å)   z (Å)
O1    -0.072  0.402   3.782
C2    -0.487  -0.570  3.246
Cl3   0.388   -2.111  3.335
C4    -1.760  -0.681  2.447
C5    -1.555  -1.250  1.047
O6    -2.130  -2.262  0.717
C7    -0.656  -0.523  0.105
C8    -0.145  0.741   0.391
C9    0.678   1.385   -0.527
C10   0.989   0.758   -1.725
C11   1.911   1.420   -2.708
F12   3.157   0.938   -2.604
F13   1.517   1.212   -3.969
F14   1.983   2.740   -2.522
C15   0.484   -0.509  -2.018
C16   -0.338  -1.144  -1.106
H17   -2.429  -1.365  2.965
H18   -2.209  0.310   2.403
H19   -0.380  1.243   1.318
H20   1.069   2.368   -0.313
H21   0.733   -0.984  -2.956
H22   -0.748  -2.122  -1.310

C#C/C=C\[C@@H](C=O)c1ccncc1:

Angles: C1–C2–C3 179°, C2–C3–C4 124°, C3–C4–C5 123°, C4–C5–C6 112°, C4–C5–C8 111°, C6–C5–C8 108°, C5–C6–O7 124°, C5–C8–C9 121°, C5–C8–C13 121°, C9–C8–C13 118°, C8–C9–C10 119°, C9–C10–N11 124°, C10–N11–C12 117°, N11–C12–C13 124°, C8–C13–C12 119°

atom  x (Å)   y (Å)   z (Å)
C1    -1.479  3.152   -1.360
C2    -1.791  2.359   -0.504
C3    -2.179  1.421   0.497
C4    -1.316  0.623   1.140
C5    0.157   0.614   0.873
C6    0.975   0.520   2.145
O7    0.515   0.303   3.238
C8    0.540   -0.542  -0.032
C9    0.804   -0.340  -1.382
C10   1.126   -1.434  -2.176
N11   1.202   -2.686  -1.721
C12   0.945   -2.870  -0.424
C13   0.612   -1.845  0.453
H14   -1.214  3.853   -2.113
H15   -3.234  1.366   0.728
H16   -1.685  -0.068  1.885
H17   0.446   1.540   0.368
H18   2.063   0.636   2.001
H19   0.752   0.652   -1.811
H20   1.335   -1.296  -3.229
H21   1.008   -3.890  -0.066
H22   0.417   -2.066  1.494